# Computed isomers (isolated molecules, 298.15 K, machine-learned potential, ±0.01 eV)

## C5H9NO3

| isomer | relative enthalpy (eV) |
| --- | --- |
| COC/C=N\OC(C)=O | 0.000 |
| COC/C=N/OC(C)=O | 0.030 |

## C11H9F

| isomer | relative enthalpy (eV) |
| --- | --- |
| C#C/C=C\Cc1ccc(F)cc1 | 0.000 |
| C#C/C=C/Cc1ccc(F)cc1 | 0.020 |

## C6H10N4O3

| isomer | relative enthalpy (eV) |
| --- | --- |
| C[C@@H](OC/C=N/O)Oc1ncn[nH]1 | 0.000 |
| C[C@@H](OC/C=N\O)Oc1ncn[nH]1 | 0.037 |

## C7H8ClF3O

| isomer | relative enthalpy (eV) |
| --- | --- |
| C=C(CCl)CO/C=C/C(F)(F)F | 0.000 |
| C=C(CCl)CO/C=C\C(F)(F)F | 0.124 |

## C10H11NO

| isomer | relative enthalpy (eV) |
| --- | --- |
| C=CC/C(=N\O)c1ccccc1 | 0.000 |
| C=CC/C(=N/O)c1ccccc1 | 0.100 |

## C20H36O3S

| isomer | relative enthalpy (eV) |
| --- | --- |
| CO[C@@H]1CC[C@@H](OC[C@H]2CCCSC2)C[C@H](OCC2CCCC2)C1 | 0.000 |
| CO[C@@H]1CC[C@@H](OC[C@@H]2CCCSC2)C[C@H](OCC2CCCC2)C1 | 0.012 |
| CO[C@@H]1CC[C@@H](OC[C@H]2CCCSC2)C[C@@H](OCC2CCCC2)C1 | 0.030 |
| CO[C@@H]1CC[C@@H](OC[C@@H]2CCCSC2)C[C@@H](OCC2CCCC2)C1 | 0.037 |